# Vibrations (computed, isolated molecules, harmonic)

## C=C/C=C(\C=O)CC, C7H10O

Harmonic vibrations (cm^-1): 68, 106, 155, 178, 180, 214, 266, 303, 396, 452, 532, 661, 676, 795, 809, 924, 943, 962, 1001, 1007, 1017, 1094, 1106, 1168, 1260, 1289, 1326, 1357, 1385, 1410, 1437, 1464, 1486, 1506, 1516, 1633, 1684, 1724, 2980, 3043, 3052, 3097, 3120, 3132, 3134, 3149, 3195, 3248
Zero-point energy: 95.3 kcal/mol
Entropy at 298.15 K (vibrations below 60 cm^-1 counted as 60): 390.0 J/(mol K)
Rotational constants (GHz): 3.349, 1.187, 0.934

## C=C/C=C(/C=O)CC#N, C7H7NO

Harmonic vibrations (cm^-1): 42, 85, 126, 154, 176, 260, 294, 353, 378, 418, 446, 576, 674, 695, 863, 921, 941, 957, 964, 996, 1010, 1025, 1148, 1228, 1264, 1319, 1334, 1399, 1409, 1466, 1477, 1640, 1690, 1739, 2298, 2951, 3061, 3112, 3140, 3152, 3184, 3252
Zero-point energy: 76.6 kcal/mol
Entropy at 298.15 K (vibrations below 60 cm^-1 counted as 60): 398.9 J/(mol K)
Rotational constants (GHz): 1.914, 1.255, 0.805

## C=C/C=C(/C=O)CC(C)=O, C8H10O2

Harmonic vibrations (cm^-1): 28, 62, 90, 110, 141, 156, 183, 241, 298, 377, 394, 446, 468, 525, 610, 678, 687, 812, 868, 911, 924, 951, 974, 1014, 1032, 1039, 1056, 1142, 1199, 1249, 1267, 1309, 1331, 1387, 1401, 1408, 1465, 1466, 1478, 1486, 1635, 1683, 1733, 1771, 2942, 3049, 3068, 3119, 3134, 3135, 3149, 3170, 3188, 3248
Zero-point energy: 101.1 kcal/mol
Entropy at 298.15 K (vibrations below 60 cm^-1 counted as 60): 436.0 J/(mol K)
Rotational constants (GHz): 1.532, 1.068, 0.688

## C=C/C=C(/C=O)CCl, C6H7ClO

Harmonic vibrations (cm^-1): 42, 88, 142, 148, 220, 282, 292, 390, 443, 518, 665, 677, 759, 875, 922, 941, 953, 994, 1010, 1024, 1140, 1208, 1258, 1299, 1328, 1394, 1409, 1466, 1491, 1639, 1690, 1742, 2941, 3108, 3140, 3151, 3174, 3184, 3250
Zero-point energy: 72.0 kcal/mol
Entropy at 298.15 K (vibrations below 60 cm^-1 counted as 60): 389.2 J/(mol K)
Rotational constants (GHz): 1.962, 1.216, 0.797

## C=C/C=C(\C=O)CF, C6H7FO

Harmonic vibrations (cm^-1): 98, 101, 154, 168, 208, 214, 333, 397, 403, 572, 666, 672, 834, 918, 949, 998, 998, 1020, 1056, 1089, 1170, 1254, 1267, 1329, 1349, 1426, 1440, 1465, 1504, 1640, 1694, 1720, 2991, 3068, 3115, 3152, 3170, 3193, 3250
Zero-point energy: 73.0 kcal/mol
Entropy at 298.15 K (vibrations below 60 cm^-1 counted as 60): 379.2 J/(mol K)
Rotational constants (GHz): 2.536, 1.406, 0.910

## C=C/C=C(/C=O)COC, C7H10O2

Harmonic vibrations (cm^-1): 37, 81, 114, 145, 147, 196, 246, 287, 303, 396, 407, 445, 584, 677, 697, 866, 922, 946, 952, 973, 1014, 1028, 1042, 1141, 1167, 1185, 1223, 1250, 1324, 1327, 1366, 1407, 1420, 1465, 1479, 1499, 1507, 1516, 1637, 1687, 1736, 2926, 3005, 3041, 3065, 3106, 3130, 3147, 3149, 3191, 3248
Zero-point energy: 98.4 kcal/mol
Entropy at 298.15 K (vibrations below 60 cm^-1 counted as 60): 413.4 J/(mol K)
Rotational constants (GHz): 2.094, 1.152, 0.830